Computed positions (Å), relaxed molecules. Atoms in the order of the SMILES, hydrogens last

atom,x (Å),y (Å),z (Å)
C1,-0.931,-2.549,3.324
S2,-1.982,-1.867,2.030
C3,-1.274,-2.722,0.601
C4,0.116,-2.209,0.351
O5,1.111,-2.758,0.735
O6,0.269,-1.009,-0.282
N7,-0.943,-0.456,-0.768
C8,-0.777,0.750,-1.149
C9,0.445,1.641,-1.125
C10,1.554,1.059,-2.006
C11,0.024,3.001,-1.685
C12,0.943,1.826,0.312
H13,-1.248,-2.081,4.253
H14,0.116,-2.319,3.143
H15,-1.065,-3.626,3.401
H16,-1.202,-3.787,0.805
H17,-1.938,-2.528,-0.233
H18,-1.701,1.166,-1.542
H19,1.910,0.107,-1.622
H20,1.203,0.914,-3.028
H21,2.391,1.759,-2.034
H22,-0.334,2.909,-2.711
H23,0.873,3.683,-1.683
H24,-0.769,3.446,-1.083
H25,0.151,2.222,0.948
H26,1.294,0.890,0.736
H27,1.767,2.541,0.313

Bonds of each atom but hydrogen, with their lengths:
C1: S2 1.801, H13 1.087, H14 1.087, H15 1.088
S2: C1 1.801, C3 1.810
C3: S2 1.810, C4 1.503, H16 1.087, H17 1.084
C4: C3 1.503, O5 1.200, O6 1.365
O5: C4 1.200
O6: C4 1.365, N7 1.418
N7: O6 1.418, C8 1.276
C8: N7 1.276, C9 1.513, H18 1.087
C9: C8 1.513, C10 1.531, C11 1.530, C12 1.532
C10: C9 1.531, H19 1.087, H20 1.090, H21 1.091
C11: C9 1.530, H22 1.091, H23 1.089, H24 1.091
C12: C9 1.532, H25 1.090, H26 1.086, H27 1.091

Double bonds: C4=O5, N7=C8

N7=C8 Z: O6 and C9 on the same side

SMILES: CSCC(=O)O/N=C\C(C)(C)C

atom,x (Å),y (Å),z (Å)
O1,1.195,1.295,1.141
C2,1.115,1.315,-0.257
O3,2.039,0.452,-0.845
C4,-0.270,0.921,-0.769
C5,-0.720,-0.394,-0.192
C6,-0.282,-1.602,-0.739
C7,-0.673,-2.812,-0.179
C8,-1.503,-2.833,0.938
C9,-1.941,-1.636,1.492
C10,-1.550,-0.425,0.928
C11,1.435,2.766,-0.612
F12,1.221,2.984,-1.929
F13,2.751,2.999,-0.374
H14,0.874,0.436,1.436
H15,2.913,0.716,-0.539
H16,-0.972,1.706,-0.487
H17,-0.227,0.877,-1.855
H18,0.372,-1.585,-1.598
H19,-0.329,-3.740,-0.613
H20,-1.808,-3.775,1.369
H21,-2.589,-1.643,2.357
H22,-1.899,0.506,1.358
H23,0.847,3.473,-0.032

Bonds of each atom but hydrogen, with their lengths:
O1: C2 1.400, H14 0.963
C2: O1 1.400, O3 1.394, C4 1.528, C11 1.528
O3: C2 1.394, H15 0.963
C4: C2 1.528, C5 1.505, H16 1.090, H17 1.088
C5: C4 1.505, C6 1.397, C10 1.394
C6: C5 1.397, C7 1.389, H18 1.080
C7: C6 1.389, C8 1.392, H19 1.081
C8: C7 1.392, C9 1.390, H20 1.080
C9: C8 1.390, C10 1.392, H21 1.081
C10: C5 1.394, C9 1.392, H22 1.083
C11: C2 1.528, F12 1.352, F13 1.357, H23 1.087
F12: C11 1.352
F13: C11 1.357

Aromatic bonds: C5:C6, C5:C10, C6:C7, C7:C8, C8:C9, C9:C10

SMILES: OC(O)(Cc1ccccc1)C(F)F